**Enthalpies of isomers (calculated, isolated molecules, 298.15 K)**

C13H17F2NS (±1.1 kJ/mol):

{"isomer": "FC(F)[C@@]12CCCC[C@@H]1c1ncsc1CCC2", "enthalpy_above_the_lowest_of_these_kj_per_mol": 0.0}
{"isomer": "FC(F)[C@@]12CCCC[C@H]1c1ncsc1CCC2", "enthalpy_above_the_lowest_of_these_kj_per_mol": 6.7}

C15H20BrN3O3S (±4 kJ/mol):

{"isomer": "CS(=O)(=O)c1cc(C(=O)N[C@@]23CCC[C@@H]2CCCN3)cnc1Br", "enthalpy_above_the_lowest_of_these_kj_per_mol": 0.0}
{"isomer": "CC(=O)c1c(Br)cc(N)cc1NS(=O)(=O)[C@@]12CC[C@@H]1CCCN2", "enthalpy_above_the_lowest_of_these_kj_per_mol": 61.0}

C13H13NO3 (±3 kJ/mol):

{"isomer": "CC(=O)CC[C@@H](C(=O)O)c1ccc(C#N)cc1", "enthalpy_above_the_lowest_of_these_kj_per_mol": 0.0}
{"isomer": "CC(=O)C[C@@H](OC(C)=O)c1ccc(C#N)cc1", "enthalpy_above_the_lowest_of_these_kj_per_mol": 29.2}
{"isomer": "O=C(Cc1ccco1)NCOc1ccccc1", "enthalpy_above_the_lowest_of_these_kj_per_mol": 103.5}
{"isomer": "C=CCCOC(=O)OCc1ccc(C#N)cc1", "enthalpy_above_the_lowest_of_these_kj_per_mol": 103.8}
{"isomer": "COc1ccc(C(=O)CCC(=O)CC#N)cc1", "enthalpy_above_the_lowest_of_these_kj_per_mol": 111.3}
{"isomer": "C=C[C@@H](CC#N)OC(=O)COc1ccccc1", "enthalpy_above_the_lowest_of_these_kj_per_mol": 159.9}

C11H11F (±0.9 kJ/mol):

{"isomer": "C/C=C/C=C/c1ccc(F)cc1", "enthalpy_above_the_lowest_of_these_kj_per_mol": 0.0}
{"isomer": "C/C=C\\C=C\\c1ccc(F)cc1", "enthalpy_above_the_lowest_of_these_kj_per_mol": 5.0}
{"isomer": "C/C=C/C=C\\c1ccc(F)cc1", "enthalpy_above_the_lowest_of_these_kj_per_mol": 9.5}
{"isomer": "C/C=C\\C=C/c1ccc(F)cc1", "enthalpy_above_the_lowest_of_these_kj_per_mol": 15.0}

C5H8BNO4 (±0.9 kJ/mol):

{"isomer": "C[C@@H]1C(=O)NC(=O)[C@H]1B(O)O", "enthalpy_above_the_lowest_of_these_kj_per_mol": 0.0}
{"isomer": "C[C@@H]1C(=O)NC(=O)[C@@H]1B(O)O", "enthalpy_above_the_lowest_of_these_kj_per_mol": 6.1}

C11H21N5S2Si (±1.2 kJ/mol):

{"isomer": "C[Si](C)(C)[C@@]12CCS[C@]1(CCn1ncnn1)SCN2", "enthalpy_above_the_lowest_of_these_kj_per_mol": 0.0}
{"isomer": "C[Si](C)(C)[C@@]12CCS[C@@]1(CCn1ncnn1)SCN2", "enthalpy_above_the_lowest_of_these_kj_per_mol": 54.4}